# Computed heats of reaction (gas phase, 298.15 K, ±0.7 kcal/mol)

| reaction | reaction enthalpy (kcal/mol) | Gibbs energy of reaction (kcal/mol) | log10 K |
| --- | --- | --- | --- |
| COC(=O)c1csc(C(=O)O)n1 + methane, C -> COC(=O)c1csc(C)n1 + formic acid, O=CO | 5.6 | 2.7 | -2.0 |